Reaction thermochemistry, calculated (isolated molecules, 298.15 K, ±0.6 to 1.3 kcal/mol)

reaction                                                                                                                                 type                                                   reaction enthalpy (kcal/mol)
O=CCNC(=O)C[N+](=O)[O-] + methanol, CO → COC(O)CNC(=O)C[N+](=O)[O-]                                                                      addition of methanol to the carbonyl group             -15.3
O=CCNC(=O)C[N+](=O)[O-] + methane, C → CC[N+](=O)[O-] + O=CCNC=O                                                                         exchange of groups with methane                        2.6
O=CCNC(=O)C[N+](=O)[O-] + 3 hydrogen, [H][H] → NCC(=O)NCC=O + 2 water, O                                                                 reduction of the nitro group with hydrogen             -109.7
O=CCNC(=O)C[N+](=O)[O-] + hydroxylamine, NO → O=C(C[N+](=O)[O-])NCC=NO + water, O                                                        oxime formation                                        -14.2
O=CCNC(=O)C[N+](=O)[O-] + methane, C → acetaldehyde, CC=O + CNC(=O)C[N+](=O)[O-]                                                         exchange of groups with methane                        1.7
O=CCNC(=O)C[N+](=O)[O-] + hydrogen peroxide, OO → O=C(O)CNC(=O)C[N+](=O)[O-] + water, O                                                  oxidation of the C(=O)-H group with hydrogen peroxide  -89.1
O=CCNC(=O)C[N+](=O)[O-] + chlorine, ClCl → O=CC(Cl)NC(=O)C[N+](=O)[O-] + hydrogen chloride, Cl                                           chlorination of a saturated carbon                     -26.5
O=CCNC(=O)C[N+](=O)[O-] + hydrogen, [H][H] → O=C(C[N+](=O)[O-])NCCO                                                                      hydrogenation of the C=O bond                          -20.1
O=CC1=CC(CC(=O)O)C1 + methanol, CO → COC(O)C1=CC(CC(=O)O)C1                                                                              addition of methanol to the carbonyl group             -8.7
O=CC1=CC(CC(=O)O)C1 + water, O → O=C(O)CC1C=C(C(O)O)C1                                                                                   hydration of the carbonyl group                        -4.3
O=CC1=CC(CC(=O)O)C1 + hydrogen bromide, Br → O=CC1(Br)CC(CC(=O)O)C1                                                                      addition of hydrogen bromide to the C=C bond           -18.2
O=CC1=CC(CC(=O)O)C1 + hydrogen bromide, Br → O=CC1CC(CC(=O)O)C1Br                                                                        addition of hydrogen bromide to the C=C bond           -18.0
O=CC1=CC(CC(=O)O)C1 + methylamine, CN → CNC(=O)CC1C=C(C=O)C1 + water, O                                                                  condensation of the acid with methylamine              -6.3
O=CC1=CC(CC(=O)O)C1 + water, O → O=CC1CC(CC(=O)O)C1O                                                                                     addition of water to the C=C bond                      -15.8
O=CC1=CC(CC(=O)O)C1 + water, O → O=CC1(O)CC(CC(=O)O)C1                                                                                   addition of water to the C=C bond                      -16.5
O=CC1=CC(CC(=O)O)C1 + hydrogen, [H][H] → O=C(O)CC1C=C(CO)C1                                                                              hydrogenation of the C=O bond                          -15.2
Fc1ccc2nc(Cc3ccccc3)[nH]c2c1 + nitric acid, O[N+](=O)[O-] → O=[N+]([O-])c1cc(F)cc2[nH]c(Cc3ccccc3)nc12 + water, O                        nitration of the aromatic ring with nitric acid        -25.1
Fc1ccc2nc(Cc3ccccc3)[nH]c2c1 + methane, C → toluene, Cc1ccccc1 + Cc1nc2ccc(F)cc2[nH]1                                                    exchange of groups with methane                        3.1
Fc1ccc2nc(Cc3ccccc3)[nH]c2c1 + chlorine, ClCl → Fc1ccc2nc(Cc3cccc(Cl)c3)[nH]c2c1 + hydrogen chloride, Cl                                 chlorination of the aromatic ring                      -29.1
Fc1ccc2nc(Cc3ccccc3)[nH]c2c1 + chlorine, ClCl → Fc1ccc2nc(C(Cl)c3ccccc3)[nH]c2c1 + hydrogen chloride, Cl                                 chlorination of a saturated carbon                     -26.4
Fc1ccc2nc(Cc3ccccc3)[nH]c2c1 + nitric acid, O[N+](=O)[O-] → O=[N+]([O-])c1c(F)ccc2nc(Cc3ccccc3)[nH]c12 + water, O                        nitration of the aromatic ring with nitric acid        -26.5
Fc1ccc2nc(Cc3ccccc3)[nH]c2c1 + chlorine, ClCl → Fc1ccc2nc(Cc3ccccc3Cl)[nH]c2c1 + hydrogen chloride, Cl                                   chlorination of the aromatic ring                      -30.4
CC#CC(O)C=CC(=O)B(O)O + 1,3-butadiene, C=CC=C → CC#CC(O)C1CC=CCC1C(=O)B(O)O                                                              Diels-Alder reaction with 1,3-butadiene                -40.1
CC#CC(O)C=CC(=O)B(O)O + hydrogen chloride, Cl → CC#CC(O)CC(Cl)C(=O)B(O)O                                                                 addition of hydrogen chloride to the C=C bond          -12.3
CC#CC(O)C=CC(=O)B(O)O + methylamine, CN → CC#CC(O)C=CC(=NC)B(O)O + water, O                                                              imine formation with methylamine                       -6.0
CC#CC(O)C=CC(=O)B(O)O + hydrogen, [H][H] → CC=CC(O)C=CC(=O)B(O)O                                                                         hydrogenation of the C#C bond to C=C                   -40.9
CC#CC(O)C=CC(=O)B(O)O + hydrogen, [H][H] → CC#CC(O)C=CC(O)B(O)O                                                                          hydrogenation of the C=O bond                          -16.7
CC#CC(O)C=CC(=O)B(O)O + methanol, CO → CC#CC(O)C=CC(O)(OC)B(O)O                                                                          addition of methanol to the carbonyl group             -7.4
CC#CC(O)C=CC(=O)B(O)O + hydrogen chloride, Cl → CC#CC(O)C(Cl)CC(=O)B(O)O                                                                 addition of hydrogen chloride to the C=C bond          -14.7
CC#CC(O)C=CC(=O)B(O)O + methane, C → CC#CCO + CC=CC(=O)B(O)O                                                                             exchange of groups with methane                        3.6
C=CC=CC(C=O)C(C)(C)C + bromine, BrBr → CC(C)(C)C(C=O)C=CC(Br)CBr                                                                         addition of bromine to the C=C bond                    -25.7
C=CC=CC(C=O)C(C)(C)C + hydrogen peroxide, OO → C=CC=CC(C(=O)O)C(C)(C)C + water, O                                                        oxidation of the C(=O)-H group with hydrogen peroxide  -89.3
C=CC=CC(C=O)C(C)(C)C + water, O → CC(C)(C)C(C=O)C=CCCO                                                                                   addition of water to the C=C bond                      -5.6
C=CC=CC(C=O)C(C)(C)C + water, O → C=CC=CC(C(O)O)C(C)(C)C                                                                                 hydration of the carbonyl group                        -5.9
C=CC=CC(C=O)C(C)(C)C + hydroxylamine, NO → C=CC=CC(C=NO)C(C)(C)C + water, O                                                              oxime formation                                        -13.5
C=CC=CC(C=O)C(C)(C)C + 1,3-butadiene, C=CC=C → CC(C)(C)C(C=O)C=CC1CC=CCC1                                                                Diels-Alder reaction with 1,3-butadiene                -36.0
C=CC=CC(C=O)C(C)(C)C + hydrogen bromide, Br → CC(Br)C=CC(C=O)C(C)(C)C                                                                    addition of hydrogen bromide to the C=C bond           -15.5
C=CC=CC(C=O)C(C)(C)C + bromine, BrBr → C=CC(Br)C(Br)C(C=O)C(C)(C)C                                                                       addition of bromine to the C=C bond                    -21.4
OC(n1nccc1N=Cc1c(Cl)ncc2nsnc12)C(F)(F)F + methane, C → CC(F)(F)F + OCn1nccc1N=Cc1c(Cl)ncc2nsnc12                                         exchange of groups with methane                        -0.9
OC(n1nccc1N=Cc1c(Cl)ncc2nsnc12)C(F)(F)F + nitric acid, O[N+](=O)[O-] → O=[N+]([O-])c1cnn(C(O)C(F)(F)F)c1N=Cc1c(Cl)ncc2nsnc12 + water, O  nitration of the aromatic ring with nitric acid        -25.8
OC(n1nccc1N=Cc1c(Cl)ncc2nsnc12)C(F)(F)F + chlorine, ClCl → OC(n1nc(Cl)cc1N=Cc1c(Cl)ncc2nsnc12)C(F)(F)F + hydrogen chloride, Cl           chlorination of the aromatic ring                      -27.3
OC(n1nccc1N=Cc1c(Cl)ncc2nsnc12)C(F)(F)F + methane, C → CC(O)n1nccc1N=Cc1c(Cl)ncc2nsnc12 + fluoroform, FC(F)F                             exchange of groups with methane                        2.5
OC(n1nccc1N=Cc1c(Cl)ncc2nsnc12)C(F)(F)F + chlorine, ClCl → OC(n1ncc(Cl)c1N=Cc1c(Cl)ncc2nsnc12)C(F)(F)F + hydrogen chloride, Cl           chlorination of the aromatic ring                      -25.9
OC(n1nccc1N=Cc1c(Cl)ncc2nsnc12)C(F)(F)F + chlorine, ClCl → OC(Cl)(n1nccc1N=Cc1c(Cl)ncc2nsnc12)C(F)(F)F + hydrogen chloride, Cl           chlorination of a saturated carbon                     -24.0
OC(n1nccc1N=Cc1c(Cl)ncc2nsnc12)C(F)(F)F + nitric acid, O[N+](=O)[O-] → O=[N+]([O-])c1nc(Cl)c(C=Nc2ccnn2C(O)C(F)(F)F)c2nsnc12 + water, O  nitration of the aromatic ring with nitric acid        -20.6
OC(n1nccc1N=Cc1c(Cl)ncc2nsnc12)C(F)(F)F → O=C(n1nccc1N=Cc1c(Cl)ncc2nsnc12)C(F)(F)F + hydrogen, [H][H]                                    loss of hydrogen from the alcohol                      28.1
Cc1ccc(CBc2cccs2)cc1 + chlorine, ClCl → Cc1ccc(CBc2cc(Cl)cs2)cc1 + hydrogen chloride, Cl                                                 chlorination of the aromatic ring                      -26.8
Cc1ccc(CBc2cccs2)cc1 + methane, C → CBc1cccs1 + Cc1ccc(C)cc1                                                                             exchange of groups with methane                        2.3
Cc1ccc(CBc2cccs2)cc1 + nitric acid, O[N+](=O)[O-] → Cc1ccc(CBc2cccs2)c([N+](=O)[O-])c1 + water, O                                        nitration of the aromatic ring with nitric acid        -28.1
Cc1ccc(CBc2cccs2)cc1 + chlorine, ClCl → Cc1ccc(CBc2sccc2Cl)cc1 + hydrogen chloride, Cl                                                   chlorination of the aromatic ring                      -27.4
Cc1ccc(CBc2cccs2)cc1 + chlorine, ClCl → Cc1ccc(C(Cl)Bc2cccs2)cc1 + hydrogen chloride, Cl                                                 chlorination of a saturated carbon                     -27.5
Cc1ccc(CBc2cccs2)cc1 + chlorine, ClCl → ClCc1ccc(CBc2cccs2)cc1 + hydrogen chloride, Cl                                                   chlorination of a saturated carbon                     -26.9
Cc1ccc(CBc2cccs2)cc1 + nitric acid, O[N+](=O)[O-] → Cc1ccc(CBc2cccs2)cc1[N+](=O)[O-] + water, O                                          nitration of the aromatic ring with nitric acid        -28.7
COC(=O)c1cnc[nH]1 + chlorine, ClCl → COC(=O)c1[nH]cnc1Cl + hydrogen chloride, Cl                                                         chlorination of the aromatic ring                      -26.6
COC(=O)c1cnc[nH]1 + chlorine, ClCl → COC(=O)c1cnc(Cl)[nH]1 + hydrogen chloride, Cl                                                       chlorination of the aromatic ring                      -26.9
COC(=O)c1cnc[nH]1 + water, O → methanol, CO + O=C(O)c1cnc[nH]1                                                                           hydrolysis of the C(=O)-O bond                         5.0
COC(=O)c1cnc[nH]1 + nitric acid, O[N+](=O)[O-] → COC(=O)c1cnc([N+](=O)[O-])[nH]1 + water, O                                              nitration of the aromatic ring with nitric acid        -24.3
COC(=O)c1cnc[nH]1 + methane, C → methyl formate, COC=O + Cc1cnc[nH]1                                                                     exchange of groups with methane                        11.2
COC(=O)c1cnc[nH]1 + nitric acid, O[N+](=O)[O-] → COC(=O)c1[nH]cnc1[N+](=O)[O-] + water, O                                                nitration of the aromatic ring with nitric acid        -21.8
COC(=O)c1cnc[nH]1 + chlorine, ClCl → O=C(OCCl)c1cnc[nH]1 + hydrogen chloride, Cl                                                         chlorination of a saturated carbon                     -27.9
CCc1cccc(C(=O)OCC(=O)O)c1 + methane, C → acetic acid, CC(=O)O + CCc1cccc(C(=O)OC)c1                                                      exchange of groups with methane                        1.1
CCc1cccc(C(=O)OCC(=O)O)c1 + chlorine, ClCl → O=C(O)COC(=O)c1cccc(CCCl)c1 + hydrogen chloride, Cl                                         chlorination of a saturated carbon                     -28.5
CCc1cccc(C(=O)OCC(=O)O)c1 + chlorine, ClCl → CCc1ccc(Cl)c(C(=O)OCC(=O)O)c1 + hydrogen chloride, Cl                                       chlorination of the aromatic ring                      -24.2
CCc1cccc(C(=O)OCC(=O)O)c1 + nitric acid, O[N+](=O)[O-] → CCc1cc(C(=O)OCC(=O)O)ccc1[N+](=O)[O-] + water, O                                nitration of the aromatic ring with nitric acid        -27.2
CCc1cccc(C(=O)OCC(=O)O)c1 + chlorine, ClCl → CC(Cl)c1cccc(C(=O)OCC(=O)O)c1 + hydrogen chloride, Cl                                       chlorination of a saturated carbon                     -29.9
CCc1cccc(C(=O)OCC(=O)O)c1 + methanol, CO → CCc1cccc(C(=O)OCC(=O)OC)c1 + water, O                                                         esterification with methanol                           -5.2
CCc1cccc(C(=O)OCC(=O)O)c1 + water, O → CCc1cccc(C(=O)O)c1 + O=C(O)CO                                                                     hydrolysis of the C(=O)-O bond                         1.1
CCc1cccc(C(=O)OCC(=O)O)c1 + nitric acid, O[N+](=O)[O-] → CCc1cccc(C(=O)OCC(=O)O)c1[N+](=O)[O-] + water, O                                nitration of the aromatic ring with nitric acid        -23.6
CN(C)c1cc(S)cc(-c2ccccc2)c1 + chlorine, ClCl → CN(C)c1cc(S)cc(-c2ccc(Cl)cc2)c1 + hydrogen chloride, Cl                                   chlorination of the aromatic ring                      -29.5
CN(C)c1cc(S)cc(-c2ccccc2)c1 + nitric acid, O[N+](=O)[O-] → CN(C)c1cc(S)cc(-c2cccc([N+](=O)[O-])c2)c1 + water, O                          nitration of the aromatic ring with nitric acid        -31.0
CN(C)c1cc(S)cc(-c2ccccc2)c1 + nitric acid, O[N+](=O)[O-] → CN(C)c1cc(S)cc(-c2ccc([N+](=O)[O-])cc2)c1 + water, O                          nitration of the aromatic ring with nitric acid        -31.0
CN(C)c1cc(S)cc(-c2ccccc2)c1 + chlorine, ClCl → CN(CCl)c1cc(S)cc(-c2ccccc2)c1 + hydrogen chloride, Cl                                     chlorination of a saturated carbon                     -33.2
CN(C)c1cc(S)cc(-c2ccccc2)c1 + chlorine, ClCl → CN(C)c1cc(S)cc(-c2ccccc2Cl)c1 + hydrogen chloride, Cl                                     chlorination of the aromatic ring                      -27.8
C=CC(O)C(=O)OCS(C)(=O)=O + 1,3-butadiene, C=CC=C → CS(=O)(=O)COC(=O)C(O)C1CC=CCC1                                                        Diels-Alder reaction with 1,3-butadiene                -41.8
C=CC(O)C(=O)OCS(C)(=O)=O + hydrogen chloride, Cl → CS(=O)(=O)COC(=O)C(O)CCCl                                                             addition of hydrogen chloride to the C=C bond          -16.4
C=CC(O)C(=O)OCS(C)(=O)=O + water, O → CC(O)C(O)C(=O)OCS(C)(=O)=O                                                                         addition of water to the C=C bond                      -14.5
C=CC(O)C(=O)OCS(C)(=O)=O + chlorine, ClCl → C=CC(O)(Cl)C(=O)OCS(C)(=O)=O + hydrogen chloride, Cl                                         chlorination of a saturated carbon                     -30.3
C=CC(O)C(=O)OCS(C)(=O)=O + bromine, BrBr → CS(=O)(=O)COC(=O)C(O)C(Br)CBr                                                                 addition of bromine to the C=C bond                    -30.4
C=CC(O)C(=O)OCS(C)(=O)=O → C=CC(=O)C(=O)OCS(C)(=O)=O + hydrogen, [H][H]                                                                  loss of hydrogen from the alcohol                      20.8
C=CC(O)C(=O)OCS(C)(=O)=O + hydrogen bromide, Br → CS(=O)(=O)COC(=O)C(O)CCBr                                                              addition of hydrogen bromide to the C=C bond           -17.8
C=CC(O)C(=O)OCS(C)(=O)=O + hydrogen chloride, Cl → CC(Cl)C(O)C(=O)OCS(C)(=O)=O                                                           addition of hydrogen chloride to the C=C bond          -17.8
CN=C(Cc1ccc(N)cc1)C1CC1 + chlorine, ClCl → Nc1ccc(CC(=NCCl)C2CC2)cc1 + hydrogen chloride, Cl                                             chlorination of a saturated carbon                     -30.2
CN=C(Cc1ccc(N)cc1)C1CC1 + chlorine, ClCl → CN=C(Cc1ccc(N)c(Cl)c1)C1CC1 + hydrogen chloride, Cl                                           chlorination of the aromatic ring                      -30.7
CN=C(Cc1ccc(N)cc1)C1CC1 + chlorine, ClCl → CN=C(Cc1ccc(N)cc1)C1CC1Cl + hydrogen chloride, Cl                                             chlorination of a saturated carbon                     -29.1
CN=C(Cc1ccc(N)cc1)C1CC1 + methane, C → methylcyclopropane, CC1CC1 + CN=CCc1ccc(N)cc1                                                     exchange of groups with methane                        5.9
CN=C(Cc1ccc(N)cc1)C1CC1 + hydrogen, [H][H] → CNC(Cc1ccc(N)cc1)C1CC1                                                                      hydrogenation of the C=N bond                          -20.7
CN=C(Cc1ccc(N)cc1)C1CC1 + methane, C → CN=C(C)C1CC1 + Cc1ccc(N)cc1                                                                       exchange of groups with methane                        2.9
CN=C(Cc1ccc(N)cc1)C1CC1 + nitric acid, O[N+](=O)[O-] → CN=C(Cc1ccc(N)cc1[N+](=O)[O-])C1CC1 + water, O                                    nitration of the aromatic ring with nitric acid        -29.7
CN=C(Cc1ccc(N)cc1)C1CC1 + hydrogen, [H][H] → CN=C(Cc1ccc(N)cc1)C(C)C                                                                     opening of the three-membered ring with hydrogen       -35.9